## Computed enthalpies of isomers (isolated molecules, 298.15 K)

### C9H10ClF2N3O2S (±1.2 kJ/mol)

| isomer | relative enthalpy (kJ/mol) |
| --- | --- |
| CC(C)C(F)(F)[C@@H]1C[C@@]1(Cl)C(=O)Oc1nnsn1 | 0 |
| CC(C)C(F)(F)[C@@H]1C[C@]1(Cl)C(=O)Oc1nnsn1 | 4 |

### C7H6F3NOS (±2 kJ/mol)

| isomer | relative enthalpy (kJ/mol) |
| --- | --- |
| CC(=O)Nc1ccc(C(F)(F)F)s1 | 0 |
| FC(F)(F)OCc1ccc(S)cn1 | 39 |
| CC(=O)c1snc(C)c1C(F)(F)F | 41 |
| FC(F)(F)Oc1cnccc1CS | 54 |
| FC(F)(F)[C@@H]1COCc2cnsc21 | 71 |
| N=C(COC(F)(F)F)c1cccs1 | 73 |
| FC(F)(F)OC[C@@H]1Cc2scnc21 | 178 |
| O=N[C@@H](Cc1cccs1)C(F)(F)F | 262 |